## Effects of one substituent (computed, gas phase, 298.15 K, from a machine-learned potential, ±0.03 eV)

### Bond dissociation enthalpy

substituent: molecule, product, bond dissociation enthalpy (eV)
mercapto: O=C(NC(S)Cc1ccccc1)c1ccccc1, O=[C]c1ccccc1 + [NH]C(S)Cc1ccccc1, 4.183
bromo: O=C(NC(Br)Cc1ccccc1)c1ccccc1, O=[C]c1ccccc1 + [NH]C(Br)Cc1ccccc1, 4.194
chloro: O=C(NC(Cl)Cc1ccccc1)c1ccccc1, O=[C]c1ccccc1 + [NH]C(Cl)Cc1ccccc1, 4.222
fluoro: O=C(NC(F)Cc1ccccc1)c1ccccc1, O=[C]c1ccccc1 + [NH]C(F)Cc1ccccc1, 4.222
methyl: CC(Cc1ccccc1)NC(=O)c1ccccc1, CC([NH])Cc1ccccc1 + O=[C]c1ccccc1, 4.230
amino: NC(Cc1ccccc1)NC(=O)c1ccccc1, [NH]C(N)Cc1ccccc1 + O=[C]c1ccccc1, 4.236
H: O=C(NCCc1ccccc1)c1ccccc1, O=[C]c1ccccc1 + [NH]CCc1ccccc1, 4.242
hydroxy: O=C(NC(O)Cc1ccccc1)c1ccccc1, O=[C]c1ccccc1 + [NH]C(O)Cc1ccccc1, 4.255

### Proton affinity

substituent: molecule, product, proton affinity (eV)
fluoro: CS(=O)(=O)CC(=O)CF, CS(=O)(=O)CC(=[OH+])CF, 8.179
chloro: CS(=O)(=O)CC(=O)CCl, CS(=O)(=O)CC(=[OH+])CCl, 8.278
bromo: CS(=O)(=O)CC(=O)CBr, CS(=O)(=O)CC(=[OH+])CBr, 8.342
ethynyl: C#CCC(=O)CS(C)(=O)=O, C#CCC(=[OH+])CS(C)(=O)=O, 8.399
hydroxy: CS(=O)(=O)CC(=O)CO, CS(=O)(=O)CC(=[OH+])CO, 8.406
formyl: CS(=O)(=O)CC(=O)CC=O, CS(=O)(=O)CC(=[OH+])CC=O, 8.515
H: CC(=O)CS(C)(=O)=O, CC(=[OH+])CS(C)(=O)=O, 8.519
methyl: CCC(=O)CS(C)(=O)=O, CCC(=[OH+])CS(C)(=O)=O, 8.561
carboxy: CS(=O)(=O)CC(=O)CC(=O)O, CS(=O)(=O)CC(=[OH+])CC(=O)O, 8.626
ethyl: CCCC(=O)CS(C)(=O)=O, CCCC(=[OH+])CS(C)(=O)=O, 8.635
phenyl: CS(=O)(=O)CC(=O)Cc1ccccc1, CS(=O)(=O)CC(=[OH+])Cc1ccccc1, 8.757
methylthio: CSCC(=O)CS(C)(=O)=O, CSCC(=[OH+])CS(C)(=O)=O, 8.786